Bond lengths and angles, computed (gas phase, atoms numbered as in the SMILES, hydrogens last):

**N[C@H]1CC[C@H](O)C[C@@H]1S[C@H]1CCCC1(C(=O)O)C(=O)O**

| bond | length (Å) |
| --- | --- |
| N1-C2 | 1.468 |
| C2-C3 | 1.525 |
| C3-C4 | 1.523 |
| C4-C5 | 1.519 |
| C5-O6 | 1.420 |
| C5-C7 | 1.516 |
| C7-C8 | 1.526 |
| C8-S9 | 1.826 |
| S9-C10 | 1.817 |
| C10-C11 | 1.528 |
| C11-C12 | 1.524 |
| C12-C13 | 1.528 |
| C13-C14 | 1.549 |
| C14-C15 | 1.522 |
| C15=O16 | 1.202 |
| C15-O17 | 1.345 |
| C14-C18 | 1.515 |
| C18=O19 | 1.205 |
| C18-O20 | 1.336 |
| C8-C2 | 1.533 |
| C14-C10 | 1.575 |
| N1-H21 | 1.016 |
| N1-H22 | 1.012 |
| C2-H23 | 1.098 |
| C3-H24 | 1.094 |
| C3-H25 | 1.092 |
| C4-H26 | 1.092 |
| C4-H27 | 1.093 |
| C5-H28 | 1.099 |
| O6-H29 | 0.959 |
| C7-H30 | 1.093 |
| C7-H31 | 1.089 |
| C8-H32 | 1.090 |
| C10-H33 | 1.090 |
| C11-H34 | 1.091 |
| C11-H35 | 1.088 |
| C12-H36 | 1.088 |
| C12-H37 | 1.092 |
| C13-H38 | 1.088 |
| C13-H39 | 1.087 |
| O17-H40 | 0.965 |
| O20-H41 | 0.995 |

| angle | value (degrees) |
| --- | --- |
| N1-C2-C3 | 108.7 |
| N1-C2-C8 | 111.0 |
| C3-C2-C8 | 109.6 |
| C2-C3-C4 | 112.0 |
| C3-C4-C5 | 110.5 |
| C4-C5-O6 | 112.2 |
| C4-C5-C7 | 110.4 |
| O6-C5-C7 | 106.8 |
| C5-C7-C8 | 111.4 |
| C7-C8-S9 | 110.5 |
| C7-C8-C2 | 110.7 |
| S9-C8-C2 | 109.9 |
| C8-S9-C10 | 105.7 |
| S9-C10-C11 | 116.6 |

**C(=C/[C@H]1CCC[C@H]2C[C@H]21)/c1nnncc1Sc1ccccn1**

| bond | length (Å) |
| --- | --- |
| C1=C2 | 1.340 |
| C2-C3 | 1.496 |
| C3-C4 | 1.533 |
| C4-C5 | 1.522 |
| C5-C6 | 1.527 |
| C6-C7 | 1.521 |
| C7-C8 | 1.507 |
| C8-C9 | 1.503 |
| C1-C10 | 1.463 |
| C10:N11 | 1.345 |
| N11:N12 | 1.320 |
| N12:N13 | 1.321 |
| N13:C14 | 1.335 |
| C14:C15 | 1.381 |
| C15-S16 | 1.758 |
| S16-C17 | 1.777 |
| C17:C18 | 1.396 |
| C18:C19 | 1.385 |
| C19:C20 | 1.391 |
| C20:C21 | 1.387 |
| C21:N22 | 1.337 |
| C9-C3 | 1.517 |
| C15:C10 | 1.397 |
| N22:C17 | 1.326 |
| C9-C7 | 1.509 |
| C1-H23 | 1.083 |
| C2-H24 | 1.086 |
| C3-H25 | 1.091 |
| C4-H26 | 1.089 |
| C4-H27 | 1.095 |
| C5-H28 | 1.093 |
| C5-H29 | 1.091 |
| C6-H30 | 1.090 |
| C6-H31 | 1.093 |
| C7-H32 | 1.081 |
| C8-H33 | 1.080 |
| C8-H34 | 1.082 |
| C9-H35 | 1.083 |
| C14-H36 | 1.082 |
| C18-H37 | 1.080 |
| C19-H38 | 1.081 |
| C20-H39 | 1.079 |
| C21-H40 | 1.082 |

| angle | value (degrees) |
| --- | --- |
| C2-C1-C10 | 125.8 |
| C1-C2-C3 | 127.7 |
| C2-C3-C4 | 111.2 |
| C2-C3-C9 | 109.6 |
| C4-C3-C9 | 112.3 |
| C3-C4-C5 | 110.0 |
| C4-C5-C6 | 111.4 |
| C5-C6-C7 | 113.0 |
| C6-C7-C8 | 119.6 |
| C6-C7-C9 | 120.1 |
| C8-C7-C9 | 59.8 |
| C7-C8-C9 | 60.2 |
| C8-C9-C3 | 120.6 |
| C8-C9-C7 | 60.0 |

**C(=C/[C@H]1CCC[C@@H]2C[C@@H]21)/c1nnncc1Sc1ccccn1**

| bond | length (Å) |
| --- | --- |
| C1=C2 | 1.339 |
| C2-C3 | 1.496 |
| C3-C4 | 1.532 |
| C4-C5 | 1.522 |
| C5-C6 | 1.526 |
| C6-C7 | 1.511 |
| C7-C8 | 1.501 |
| C8-C9 | 1.504 |
| C1-C10 | 1.463 |
| C10:N11 | 1.345 |
| N11:N12 | 1.320 |
| N12:N13 | 1.321 |
| N13:C14 | 1.335 |
| C14:C15 | 1.381 |
| C15-S16 | 1.758 |
| S16-C17 | 1.777 |
| C17:C18 | 1.395 |
| C18:C19 | 1.385 |
| C19:C20 | 1.391 |
| C20:C21 | 1.387 |
| C21:N22 | 1.337 |
| C9-C3 | 1.530 |
| C15:C10 | 1.397 |
| N22:C17 | 1.326 |
| C9-C7 | 1.512 |
| C1-H23 | 1.084 |
| C2-H24 | 1.087 |
| C3-H25 | 1.090 |
| C4-H26 | 1.096 |
| C4-H27 | 1.092 |
| C5-H28 | 1.093 |
| C5-H29 | 1.091 |
| C6-H30 | 1.093 |
| C6-H31 | 1.092 |
| C7-H32 | 1.082 |
| C8-H33 | 1.079 |
| C8-H34 | 1.081 |
| C9-H35 | 1.082 |
| C14-H36 | 1.082 |
| C18-H37 | 1.080 |
| C19-H38 | 1.081 |
| C20-H39 | 1.080 |
| C21-H40 | 1.082 |

| angle | value (degrees) |
| --- | --- |
| C2-C1-C10 | 126.1 |
| C1-C2-C3 | 128.0 |
| C2-C3-C4 | 109.5 |
| C2-C3-C9 | 109.8 |
| C4-C3-C9 | 111.9 |
| C3-C4-C5 | 111.3 |
| C4-C5-C6 | 110.1 |
| C5-C6-C7 | 112.8 |
| C6-C7-C8 | 120.7 |
| C6-C7-C9 | 120.0 |
| C8-C7-C9 | 59.9 |
| C7-C8-C9 | 60.4 |
| C8-C9-C3 | 119.1 |
| C8-C9-C7 | 59.7 |

**O=C(C[N+](=O)[O-])c1ccc(F)cc1**

| bond | length (Å) |
| --- | --- |
| O1=C2 | 1.211 |
| C2-C3 | 1.526 |
| C3-N4 | 1.493 |
| N4=O5 | 1.221 |
| N4-O6 | 1.219 |
| C2-C7 | 1.482 |
| C7:C8 | 1.396 |
| C8:C9 | 1.389 |
| C9:C10 | 1.383 |
| C10-F11 | 1.337 |
| C10:C12 | 1.387 |
| C12:C13 | 1.384 |
| C13:C7 | 1.398 |
| C3-H14 | 1.086 |
| C3-H15 | 1.085 |
| C8-H16 | 1.081 |
| C9-H17 | 1.079 |
| C12-H18 | 1.079 |
| C13-H19 | 1.080 |

| angle | value (degrees) |
| --- | --- |
| O1-C2-C3 | 118.6 |
| O1-C2-C7 | 122.5 |
| C3-C2-C7 | 118.8 |
| C2-C3-N4 | 111.3 |
| C3-N4-O5 | 117.8 |
| C3-N4-O6 | 116.4 |
| O5-N4-O6 | 125.8 |
| C2-C7-C8 | 122.3 |
| C2-C7-C13 | 118.0 |
| C8-C7-C13 | 119.7 |
| C7-C8-C9 | 120.4 |
| C8-C9-C10 | 118.4 |
| C9-C10-F11 | 118.7 |
| C9-C10-C12 | 122.7 |

**FC(F)(F)O[C@H]1CSC[C@H]2CNCC[C@H]21**

| bond | length (Å) |
| --- | --- |
| F1-C2 | 1.342 |
| C2-F3 | 1.343 |
| C2-F4 | 1.320 |
| C2-O5 | 1.333 |
| O5-C6 | 1.449 |
| C6-C7 | 1.520 |
| C7-S8 | 1.800 |
| S8-C9 | 1.805 |
| C9-C10 | 1.524 |
| C10-C11 | 1.530 |
| C11-N12 | 1.458 |
| N12-C13 | 1.459 |
| C13-C14 | 1.532 |
| C14-C15 | 1.535 |
| C15-C6 | 1.529 |
| C15-C10 | 1.538 |
| C6-H16 | 1.093 |
| C7-H17 | 1.088 |
| C7-H18 | 1.092 |
| C9-H19 | 1.090 |
| C9-H20 | 1.093 |
| C10-H21 | 1.098 |
| C11-H22 | 1.090 |
| C11-H23 | 1.092 |
| N12-H24 | 1.014 |
| C13-H25 | 1.090 |
| C13-H26 | 1.088 |
| C14-H27 | 1.093 |
| C14-H28 | 1.094 |
| C15-H29 | 1.097 |

| angle | value (degrees) |
| --- | --- |
| F1-C2-F3 | 106.0 |
| F1-C2-F4 | 108.3 |
| F1-C2-O5 | 113.0 |
| F3-C2-F4 | 108.0 |
| F3-C2-O5 | 112.7 |
| F4-C2-O5 | 108.6 |
| C2-O5-C6 | 115.7 |
| O5-C6-C7 | 108.9 |
| O5-C6-C15 | 110.5 |
| C7-C6-C15 | 113.5 |
| C6-C7-S8 | 112.8 |
| C7-S8-C9 | 95.9 |
| S8-C9-C10 | 113.5 |
| C9-C10-C11 | 113.3 |

**FC(F)(F)O[C@H]1CSC[C@H]2CNCC[C@@H]21**

| bond | length (Å) |
| --- | --- |
| F1-C2 | 1.340 |
| C2-F3 | 1.324 |
| C2-F4 | 1.342 |
| C2-O5 | 1.332 |
| O5-C6 | 1.458 |
| C6-C7 | 1.519 |
| C7-S8 | 1.803 |
| S8-C9 | 1.804 |
| C9-C10 | 1.521 |
| C10-C11 | 1.532 |
| C11-N12 | 1.454 |
| N12-C13 | 1.458 |
| C13-C14 | 1.525 |
| C14-C15 | 1.527 |
| C15-C6 | 1.527 |
| C15-C10 | 1.535 |
| C6-H16 | 1.090 |
| C7-H17 | 1.090 |
| C7-H18 | 1.088 |
| C9-H19 | 1.091 |
| C9-H20 | 1.093 |
| C10-H21 | 1.097 |
| C11-H22 | 1.091 |
| C11-H23 | 1.095 |
| N12-H24 | 1.013 |
| C13-H25 | 1.094 |
| C13-H26 | 1.089 |
| C14-H27 | 1.090 |
| C14-H28 | 1.095 |
| C15-H29 | 1.096 |

| angle | value (degrees) |
| --- | --- |
| F1-C2-F3 | 107.4 |
| F1-C2-F4 | 106.2 |
| F1-C2-O5 | 113.1 |
| F3-C2-F4 | 107.9 |
| F3-C2-O5 | 108.2 |
| F4-C2-O5 | 113.7 |
| C2-O5-C6 | 120.8 |
| O5-C6-C7 | 112.7 |
| O5-C6-C15 | 111.2 |
| C7-C6-C15 | 113.4 |
| C6-C7-S8 | 110.3 |
| C7-S8-C9 | 97.4 |
| S8-C9-C10 | 112.8 |
| C9-C10-C11 | 110.1 |